Computed proton affinities of CCOc1nnc(Cl)o1 (isolated molecules, 298.15 K, ±2 kJ/mol):

ion formed: atom | proton affinity (kJ/mol)
- CCOc1[nH+]nc(Cl)o1: N | 879
- CCOc1n[nH+]c(Cl)o1: N | 868
- CC[OH+]c1nnc(Cl)o1: O | 679